Computed positions (Å) and forces (eV/Å, ±0.009), a distorted molecule. Atoms in the order of the SMILES, hydrogens last

CSC[SiH2]P(C)C

Energy above the relaxed shape: 0.299 eV

{"atoms": ["C", "S", "C", "Si", "P", "C", "C", "H", "H", "H", "H", "H", "H", "H", "H", "H", "H", "H", "H", "H"],
 "positions": [[3.49, -1.343, -0.165], [1.722, -1.25, -0.434], [1.612, 0.56, -0.507], [-0.16, 1.054, -0.733], [-1.35, 0.543, 1.086], [-2.955, 1.315, 0.616], [-1.754, -1.232, 0.759], [4.095, -0.981, -1.008], [3.756, -2.431, -0.103], [3.821, -0.847, 0.783], [2.217, 0.909, -1.41], [2.016, 1.006, 0.337], [-0.205, 2.536, -0.812], [-0.806, 0.436, -1.934], [-3.727, 1.051, 1.358], [-2.85, 2.379, 0.677], [-3.295, 1.01, -0.356], [-2.536, -1.605, 1.485], [-2.21, -1.335, -0.279], [-0.869, -1.848, 0.815]],
 "forces": [[1.18, -1.161, 0.533], [0.403, 0.55, 0.147], [0.028, -0.869, -3.136], [-0.734, 0.303, 0.039], [0.039, -0.231, 0.465], [-0.208, -0.364, 0.838], [-1.685, -0.219, -0.808], [-0.442, 0.263, 0.168], [-0.328, 0.88, 0.181], [-0.439, -0.387, -0.854], [-0.716, -0.362, 1.053], [0.739, 0.741, 1.785], [-0.03, -0.063, -0.141], [0.298, 0.14, 0.102], [0.35, -0.087, -0.257], [0.058, 0.623, -0.193], [-0.205, -0.058, -0.546], [0.946, 0.461, -0.625], [0.573, 0.003, 1.153], [0.173, -0.161, 0.098]]}

Bond to hydrogen, length, relaxed length, force on H away from its neighbour:
C1–H8 1.099 1.088 -0.286
C1–H9 1.122 1.087 -0.921
C1–H10 1.120 1.088 -1.024
C3–H11 1.142 1.092 -1.323
C3–H12 1.037 1.093 2.060
Si4–H13 1.485 1.482 -0.054
Si4–H14 1.497 1.482 -0.268
C6–H15 1.103 1.090 -0.397
C6–H16 1.071 1.089 0.614
C6–H17 1.074 1.090 0.576
C7–H18 1.130 1.090 -1.208
C7–H19 1.138 1.090 -1.281
C7–H20 1.080 1.088 0.239